Conformers, computed (gas phase, atoms numbered as in the SMILES, hydrogens last, machine-learned potential, ±0.1 kcal/mol):

**N#C[C@H]1CCN[C@H]2CSCC[C@@H]12**

conformer: shape | energy above the lowest (kcal/mol)
- 1: C2 on C3 equatorial; C8 on C7 equatorial; C11 on C12 axial; N6 on C7 axial; C3 on C12 equatorial | 0.00
- 2: differs in other angles | 3.72
- 3: differs in other angles | 4.61
- 4: differs in other angles | 6.09
- 5: differs in other angles | 6.32

**N#C[C@H]1CCN[C@@H]2CSCC[C@H]12**

- 1: differs in other angles | 0.00
- 2: differs in other angles | 0.62
- 3: differs in other angles | 1.41
- 4: differs in other angles | 1.80
- 5: differs in other angles | 2.26